**Computed proton affinities (gas phase, 298.15 K, ±0.02 eV)**

CN(C)C1CCCC(Cc2ccccc2)N1

ion formed: atom, proton affinity (eV)
C[NH+](C)C1CCCC(Cc2ccccc2)N1: N, 10.275
CN(C)C1CCCC(Cc2ccccc2)[NH2+]1: N, 10.255

CN(C)C1CCCC(Cl)N1

C[NH+](C)C1CCCC(Cl)N1: N, 10.082
CN(C)C1CCCC(Cl)[NH2+]1: N, 9.534

CN(C)C1CCCC(F)N1

C[NH+](C)C1CCCC(F)N1: N, 9.917
CN(C)C1CCCC(F)[NH2+]1: N, 9.526

CN(C)C1CCCC(N(C)C)N1

CN(C)C1CCCC(N(C)C)[NH2+]1: N, 10.154
CN(C)C1CCCC([NH+](C)C)N1: N, 10.109

CN(C)C1CCCC(O)N1

CN(C)C1CCCC(O)[NH2+]1: N, 9.899

CN(C)C1CCCC(S)N1

C[NH+](C)C1CCCC(S)N1: N, 9.920
CN(C)C1CCCC(S)[NH2+]1: N, 9.882